**Bond strengths (calculated, gas phase, 298.15 K, some bonds left out, from a machine-learned potential, ±0.5 kcal/mol)**

C=CC1CCCCCC1:

bond: radicals formed; bond dissociation enthalpy (kcal/mol)
C-C: vinyl radical, [CH]=C + [CH]1CCCCCC1; 96.4
C-H: [CH]=CC1CCCCCC1 + hydrogen atom, [H]; 111.0
C-H: C=[C]C1CCCCCC1 + hydrogen atom, [H]; 107.5
C-H: C=C[C]1CCCCCC1 + hydrogen atom, [H]; 80.2
C-H: C=CC1[CH]CCCCC1 + hydrogen atom, [H]; 96.5
C-H: C=CC1C[CH]CCCC1 + hydrogen atom, [H]; 95.6
C-H: C=CC1CC[CH]CCC1 + hydrogen atom, [H]; 96.0

Nc1ccc(C(O)C=C[SiH3])cc1:

C-N: amino radical, [NH2] + OC(C=C[SiH3])c1cc[c]cc1; 104.6
C-C: Nc1cc[c]cc1 + O[CH]C=C[SiH3]; 84.7
C-O: Nc1ccc([CH]C=C[SiH3])cc1 + hydroxyl radical, [OH]; 75.6
C-C: Nc1ccc([CH]O)cc1 + [CH]=C[SiH3]; 83.9
C-Si: [CH]=CC(O)c1ccc(N)cc1 + [SiH3]; 98.5
N-H: [NH]c1ccc(C(O)C=C[SiH3])cc1 + hydrogen atom, [H]; 91.0
C-H: Nc1[c]cc(C(O)C=C[SiH3])cc1 + hydrogen atom, [H]; 113.1
C-H: Nc1c[c]c(C(O)C=C[SiH3])cc1 + hydrogen atom, [H]; 113.3
C-H: Nc1ccc([C](O)C=C[SiH3])cc1 + hydrogen atom, [H]; 75.6
O-H: Nc1ccc(C([O])C=C[SiH3])cc1 + hydrogen atom, [H]; 105.9
C-H: Nc1ccc(C(O)[C]=C[SiH3])cc1 + hydrogen atom, [H]; 107.1
C-H: Nc1ccc(C(O)C=[C][SiH3])cc1 + hydrogen atom, [H]; 103.8
Si-H: Nc1ccc(C(O)C=C[SiH2])cc1 + hydrogen atom, [H]; 90.3

Fc1nc(C(F)(F)F)co1:

C-F: fluorine atom, [F] + FC(F)(F)c1co[c]n1; 131.6
C-C: Fc1n[c]co1 + F[C](F)F; 114.7
C-F: F[C](F)c1coc(F)n1 + fluorine atom, [F]; 120.4
C-H: Fc1nc(C(F)(F)F)[c]o1 + hydrogen atom, [H]; 123.8

CC(=O)Nc1nc(S)co1:

C-N: acetyl radical, C[C]=O + [NH]c1nc(S)co1; 76.5
C-N: CC([NH])=O + Sc1co[c]n1; 118.1
C-S: CC(=O)Nc1n[c]co1 + sulfanyl radical, [SH]; 93.6
C-H: [CH2]C(=O)Nc1nc(S)co1 + hydrogen atom, [H]; 98.0
N-H: CC(=O)[N]c1nc(S)co1 + hydrogen atom, [H]; 93.4
S-H: CC(=O)Nc1nc([S])co1 + hydrogen atom, [H]; 77.8
C-H: CC(=O)Nc1nc(S)[c]o1 + hydrogen atom, [H]; 120.5

N#CCC(=O)c1cccc(F)c1:

C-C: [C]#N + [CH2]C(=O)c1cccc(F)c1; 111.5
C-C: [CH2]C#N + O=[C]c1cccc(F)c1; 74.2
C-C: N#CC[C]=O + Fc1c[c]ccc1; 99.0
C-F: N#CCC(=O)c1c[c]ccc1 + fluorine atom, [F]; 125.8
C-H: N#C[CH]C(=O)c1cccc(F)c1 + hydrogen atom, [H]; 90.3
C-H: N#CCC(=O)c1[c]ccc(F)c1 + hydrogen atom, [H]; 112.8
C-H: N#CCC(=O)c1c[c]cc(F)c1 + hydrogen atom, [H]; 113.4
C-H: N#CCC(=O)c1cc[c]c(F)c1 + hydrogen atom, [H]; 115.6
C-H: N#CCC(=O)c1[c]c(F)ccc1 + hydrogen atom, [H]; 114.5

COC(=C=O)CS(C)(=O)=O:

C-O: methyl radical, [CH3] + CS(=O)(=O)CC([O])=C=O; 47.9
C-O: methoxy radical, C[O] + CS(=O)(=O)C[C]=C=O; 79.4
C-C: CO[C]=C=O + [CH2]S(C)(=O)=O; 84.6
C-S: [CH2]C(=C=O)OC + C[S](=O)=O; 50.4
C-S: COC(=C=O)C[S](=O)=O + methyl radical, [CH3]; 71.1
C-H: [CH2]OC(=C=O)CS(C)(=O)=O + hydrogen atom, [H]; 97.5
C-H: COC(=C=O)[CH]S(C)(=O)=O + hydrogen atom, [H]; 84.4
C-H: [CH2]S(=O)(=O)CC(=C=O)OC + hydrogen atom, [H]; 104.7

C=CCCO:

C-C: vinyl radical, [CH]=C + [CH2]CO; 101.6
C-C: allyl radical, [CH2]C=C + [CH2]O; 73.0
C-O: [CH2]CC=C + hydroxyl radical, [OH]; 95.5
C-H: [CH]=CCCO + hydrogen atom, [H]; 111.3
C-H: C=[C]CCO + hydrogen atom, [H]; 107.8
C-H: C=C[CH]CO + hydrogen atom, [H]; 87.6
C-H: C=CC[CH]O + hydrogen atom, [H]; 94.8
O-H: C=CCC[O] + hydrogen atom, [H]; 106.1